# Conformers, calculated (isolated molecules, atoms numbered as in the SMILES, hydrogens last, machine-learned potential, ±0.4 kJ/mol)

## CP(C)c1cc(CC(=O)O)no1

{"conformer": "1", "shape": "C1-P2-C4-C5 -125°; C5-C6-C7-C8 54°; C6-C7-C8-O9 -11°; C7-C8-O10-H22 178°", "delta_e_kj_per_mol": 0.0}
{"conformer": "2", "shape": "C1-P2-C4-C5 -129°; C5-C6-C7-C8 62°; C6-C7-C8-O9 118°; C7-C8-O10-H22 180°", "delta_e_kj_per_mol": 3.5}

## CC(=O)N/C=C/C=C\C=C/P(C)C

{"conformer": "1", "shape": "C1-C2-N4-C5 -177°; C2-N4-C5-C6 180°; C5-C6-C7-C8 -179°; C7-C8-C9-C10 -179°; C9-C10-P11-C12 131°", "delta_e_kj_per_mol": 0.0}
{"conformer": "2", "shape": "C1-C2-N4-C5 177°; C2-N4-C5-C6 -180°; C5-C6-C7-C8 -180°; C7-C8-C9-C10 -174°; C9-C10-P11-C12 84°", "delta_e_kj_per_mol": 1.9}
{"conformer": "3", "shape": "C1-C2-N4-C5 177°; C2-N4-C5-C6 -179°; C5-C6-C7-C8 -179°; C7-C8-C9-C10 174°; C9-C10-P11-C12 -85°", "delta_e_kj_per_mol": 1.9}
{"conformer": "4", "shape": "C1-C2-N4-C5 1°; C2-N4-C5-C6 179°; C5-C6-C7-C8 180°; C7-C8-C9-C10 -173°; C9-C10-P11-C12 80°", "delta_e_kj_per_mol": 7.0}

## CC(=O)N/C=C/C=C\C=C\P(C)C

{"conformer": "1", "shape": "C1-C2-N4-C5 -178°; C2-N4-C5-C6 179°; C5-C6-C7-C8 180°; C7-C8-C9-C10 -180°; C9-C10-P11-C12 130°", "delta_e_kj_per_mol": 0.0}
{"conformer": "2", "shape": "C1-C2-N4-C5 0°; C2-N4-C5-C6 -178°; C5-C6-C7-C8 -179°; C7-C8-C9-C10 179°; C9-C10-P11-C12 129°", "delta_e_kj_per_mol": 5.8}
{"conformer": "3", "shape": "C1-C2-N4-C5 -179°; C2-N4-C5-C6 0°; C5-C6-C7-C8 -180°; C7-C8-C9-C10 -180°; C9-C10-P11-C12 -19°", "delta_e_kj_per_mol": 7.6}
{"conformer": "4", "shape": "C1-C2-N4-C5 0°; C2-N4-C5-C6 -1°; C5-C6-C7-C8 -179°; C7-C8-C9-C10 180°; C9-C10-P11-C12 130°", "delta_e_kj_per_mol": 18.9}

## C[S@@](=O)[C@@H]1C[N@]1CC#N

{"conformer": "1", "shape": "C1-S2-C4-C5 -98°; C5-N6-C7-C8 -152°", "delta_e_kj_per_mol": 0.0}
{"conformer": "2", "shape": "C1-S2-C4-C5 -97°; C5-N6-C7-C8 90°", "delta_e_kj_per_mol": 1.4}
{"conformer": "3", "shape": "C1-S2-C4-C5 171°; C5-N6-C7-C8 -148°", "delta_e_kj_per_mol": 5.7}
{"conformer": "4", "shape": "C1-S2-C4-C5 160°; C5-N6-C7-C8 87°", "delta_e_kj_per_mol": 13.0}

## C[S@@](=O)[C@H]1C[N@]1CC#N

{"conformer": "1", "shape": "C1-S2-C4-C5 -127°; C5-N6-C7-C8 -35°", "delta_e_kj_per_mol": 0.0}
{"conformer": "2", "shape": "C1-S2-C4-C5 -125°; C5-N6-C7-C8 -147°", "delta_e_kj_per_mol": 0.8}
{"conformer": "3", "shape": "C1-S2-C4-C5 95°; C5-N6-C7-C8 -33°", "delta_e_kj_per_mol": 1.1}
{"conformer": "4", "shape": "C1-S2-C4-C5 92°; C5-N6-C7-C8 82°", "delta_e_kj_per_mol": 8.3}

## FC(F)(F)[C@@H]1C[C@@H]2[C@H](Cl)CC[C@@]2(Nc2ncsn2)C1

{"conformer": "1", "shape": "F1-C2-C5-C6 64°; C11-C12-N13-C14 67°; C12-N13-C14-N15 -170°", "delta_e_kj_per_mol": 0.0}
{"conformer": "2", "shape": "F1-C2-C5-C6 -57°; C11-C12-N13-C14 64°; C12-N13-C14-N15 17°", "delta_e_kj_per_mol": 6.2}